Electron affinities of radicals, computed (gas phase, 298.15 K, machine-learned potential, ±2 kJ/mol):

radical: anion; electron affinity (kJ/mol)
[CH2]S(=O)C=CN(C)COc1ccccc1: [CH2-]S(=O)C=CN(C)COc1ccccc1; 166.5
[CH2]S(=O)C=CN(C)CP(C)C: [CH2-]S(=O)C=CN(C)CP(C)C; 172.9
CN(C=C[S])CN: CN(C=C[S-])CN; 169.4
CN(C=CS)C[NH]: CN(C=CS)C[NH-]; 158.4
CN(C=C[N+](=O)[O-])C[CH]C(=O)O: CN(C=C[N+](=O)[O-])C[CH-]C(=O)O; 272.1
CN(C=C[N+](=O)[O-])CCC([O])=O: CN(C=C[N+](=O)[O-])CCC(=O)[O-]; 402.4
CN(C=C[Si](C)(C)C)C[CH]C#N: CN(C=C[Si](C)(C)C)C[CH-]C#N; 192.5
CN(C=C[Si](C)(C)C)C[NH]: CN(C=C[Si](C)(C)C)C[NH-]; 148.9
CN([CH]S(C)=O)C=C[Si](C)(C)C: CN(C=C[Si](C)(C)C)[CH-]S(C)=O; 163.5
[CH2]S(=O)CN(C)C=C[Si](C)(C)C: [CH2-]S(=O)CN(C)C=C[Si](C)(C)C; 190.2
CN(C=Cc1ccc(C#N)cc1)C[CH]C(=O)O: CN(C=Cc1ccc(C#N)cc1)C[CH-]C(=O)O; 255.7
CN(C=Cc1ccc(C#N)cc1)CCC([O])=O: CN(C=Cc1ccc(C#N)cc1)CCC(=O)[O-]; 377.8